## Calculated deprotonation enthalpies (gas phase, 298.15 K, from a machine-learned potential, ±0.6 kcal/mol)

### CC(=O)c1cccc(CCCN)c1

ion formed: atom | deprotonation enthalpy (kcal/mol)
- [CH2-]C(=O)c1cccc(CCCN)c1: C | 361.5
- CC(=O)c1cccc(CCC[NH-])c1: N | 383.2

### CC(=O)c1cccc(CCCO)c1

- [CH2-]C(=O)c1cccc(CCCO)c1: C | 361.5
- CC(=O)c1cccc(CCC[O-])c1: O | 363.0

### CC(=O)c1cccc(CCF)c1

- [CH2-]C(=O)c1cccc(CCF)c1: C | 359.5

### CC(=O)c1cccc(CCN(C)C)c1

- [CH2-]C(=O)c1cccc(CCN(C)C)c1: C | 362.3

### CC(=O)c1cccc(CCN)c1

- [CH2-]C(=O)c1cccc(CCN)c1: C | 361.6
- CC(=O)c1cccc(CC[NH-])c1: N | 384.3

### CC(=O)c1cccc(CCS(C)(=O)=O)c1

- [CH2-]C(=O)c1cccc(CCS(C)(=O)=O)c1: C | 354.5
- CC(=O)c1cccc(C[CH-]S(C)(=O)=O)c1: C | 360.6
- [CH2-]S(=O)(=O)CCc1cccc(C(C)=O)c1: C | 360.7